Proton affinities of C=CCC(=C)COC=C, calculated (gas phase, 298.15 K, ±0.5 kcal/mol)

ion formed: atom, proton affinity (kcal/mol)
C=CCC(=C)C[OH+]C=C: O, 195.9